Enthalpies of homolysis (calculated, gas phase, 298.15 K, ±0.02 eV)

ClC1C2C=CC=CC12

bond: radicals formed | enthalpy of homolysis (eV)
C-Cl: chlorine atom, [Cl] + [CH]1C2C=CC=CC12 | 3.969
C-H: ClC1[C]2C=CC=CC21 + hydrogen atom, [H] | 4.461
C-H: Cl[C]1C2C=CC=CC12 + hydrogen atom, [H] | 4.535
C-H: ClC1C2[C]=CC=CC12 + hydrogen atom, [H] | 4.782
C-H: ClC1C2C=[C]C=CC12 + hydrogen atom, [H] | 4.859

O=CC1C2C=CC=CC12

C-H: O=[C]C1C2C=CC=CC12 + hydrogen atom, [H] | 3.881
C-C: formyl radical, [CH]=O + [CH]1C2C=CC=CC12 | 4.170
C-H: O=CC1[C]2C=CC=CC21 + hydrogen atom, [H] | 4.559
C-H: O=C[C]1C2C=CC=CC12 + hydrogen atom, [H] | 4.625
C-H: O=CC1C2[C]=CC=CC21 + hydrogen atom, [H] | 4.806
C-H: O=CC1C2C=[C]C=CC12 + hydrogen atom, [H] | 4.866

C#CCC1C=CC=C1

C-C: C#C[CH2] + [CH]1C=CC=C1 | 2.605
C-H: C#CC[C]1C=CC=C1 + hydrogen atom, [H] | 3.469
C-H: C#C[CH]C1C=CC=C1 + hydrogen atom, [H] | 3.873
C-H: C#CCC1C=[C]C=C1 + hydrogen atom, [H] | 5.004
C-H: C#CCC1[C]=CC=C1 + hydrogen atom, [H] | 5.038
C-C: [C]#C + [CH2]C1C=CC=C1 | 5.445
C-H: [C]#CCC1C=CC=C1 + hydrogen atom, [H] | 5.778

C1=CC(C2CCC2)C=C1

C-C: [CH]1C=CC=C1 + [CH]1CCC1 | 3.133
C-H: C1=C[C](C2CCC2)C=C1 + hydrogen atom, [H] | 3.434
C-H: C1=CC([C]2CCC2)C=C1 + hydrogen atom, [H] | 4.288
C-H: [CH]1CC(C2C=CC=C2)C1 + hydrogen atom, [H] | 4.336
C-H: [CH]1CCC1C1C=CC=C1 + hydrogen atom, [H] | 4.340
C-H: [C]1=CC(C2CCC2)C=C1 + hydrogen atom, [H] | 4.993
C-H: [C]1=CC=CC1C1CCC1 + hydrogen atom, [H] | 5.030

C1=CC(C2CO2)C=C1

C-C: [CH]1C=CC=C1 + [CH]1CO1 | 3.359
C-H: C1=C[C](C2CO2)C=C1 + hydrogen atom, [H] | 3.411
C-H: C1=CC([C]2CO2)C=C1 + hydrogen atom, [H] | 4.459
C-H: [CH]1OC1C1C=CC=C1 + hydrogen atom, [H] | 4.498
C-H: [C]1=CC(C2CO2)C=C1 + hydrogen atom, [H] | 5.008
C-H: [C]1=CC=CC1C1CO1 + hydrogen atom, [H] | 5.046

C=C(C)C1C=CC=C1

C-H: C=C(C)[C]1C=CC=C1 + hydrogen atom, [H] | 3.146
C-C: C=[C]C + [CH]1C=CC=C1 | 3.462
C-H: [CH2]C(=C)C1C=CC=C1 + hydrogen atom, [H] | 3.855
C-C: C=[C]C1C=CC=C1 + methyl radical, [CH3] | 4.354
C-H: [CH]=C(C)C1C=CC=C1 + hydrogen atom, [H] | 4.861
C-H: C=C(C)C1C=[C]C=C1 + hydrogen atom, [H] | 4.999
C-H: C=C(C)C1[C]=CC=C1 + hydrogen atom, [H] | 5.042

C=CC1C=CC=C1

C-H: C=C[C]1C=CC=C1 + hydrogen atom, [H] | 3.115
C-C: vinyl radical, [CH]=C + [CH]1C=CC=C1 | 3.551
C-H: C=[C]C1C=CC=C1 + hydrogen atom, [H] | 4.727
C-H: [CH]=CC1C=CC=C1 + hydrogen atom, [H] | 4.829
C-H: C=CC1C=[C]C=C1 + hydrogen atom, [H] | 5.003
C-H: C=CC1[C]=CC=C1 + hydrogen atom, [H] | 5.051